Reaction thermochemistry (calculated, isolated molecules, 298.15 K, ±0.02 eV)

reaction	type	heat of reaction (eV)	Gibbs energy of reaction (eV)
ON=Cc1cn[nH]c1 + nitric acid (O[N+](=O)[O-]) = O=[N+]([O-])c1[nH]ncc1C=NO + water (O)	nitration of the aromatic ring with nitric acid	-1.053	-1.012
ON=Cc1cn[nH]c1 + methane (C) = C=NO + Cc1cn[nH]c1	exchange of groups with methane	0.432	0.310
ON=Cc1cn[nH]c1 + nitric acid (O[N+](=O)[O-]) = O=[N+]([O-])c1n[nH]cc1C=NO + water (O)	nitration of the aromatic ring with nitric acid	-1.060	-0.999
ON=Cc1cn[nH]c1 + hydrogen ([H][H]) = ONCc1cn[nH]c1	hydrogenation of the C=N bond	-0.436	-0.099
ON=Cc1cn[nH]c1 + chlorine (ClCl) = ON=Cc1c[nH]nc1Cl + hydrogen chloride (Cl)	chlorination of the aromatic ring	-1.203	-1.182
ON=Cc1cn[nH]c1 + chlorine (ClCl) = ON=Cc1cn[nH]c1Cl + hydrogen chloride (Cl)	chlorination of the aromatic ring	-1.097	-1.084
CCC(Cl)CC#N = CCC=CC#N + hydrogen chloride (Cl)	loss of hydrogen chloride	0.597	0.125
CCC(Cl)CC#N + water (O) = CCC(O)CC#N + hydrogen chloride (Cl)	exchange of chlorine for hydroxyl	0.155	0.177
CCC(Cl)CC#N = CC=CCC#N + hydrogen chloride (Cl)	loss of hydrogen chloride	0.632	0.162
CCC(Cl)CC#N + water (O) = CCC(Cl)CC(N)=O	addition of water to the C≡N bond	-0.785	-0.308
CCC(Cl)CC#N + chlorine (ClCl) = CCC(Cl)C(Cl)C#N + hydrogen chloride (Cl)	chlorination of a saturated carbon	-0.986	-0.959
CCC(Cl)CC#N + chlorine (ClCl) = CCC(Cl)(Cl)CC#N + hydrogen chloride (Cl)	chlorination of a saturated carbon	-1.152	-1.107
CCC(Cl)CC#N + methane (C) = propane (CCC) + N#CCCCl	exchange of groups with methane	0.297	0.216
CCC(Cl)CC#N + methane (C) = acetonitrile (CC#N) + CCC(C)Cl	exchange of groups with methane	0.013	-0.036
COC(=N)CO + hydrogen ([H][H]) = COC(N)CO	hydrogenation of the C=N bond	-0.606	-0.237
COC(=N)CO + methane (C) = methanol (CO) + COC(C)=N	exchange of groups with methane	0.202	0.106
COC(=N)CO + chlorine (ClCl) = N=C(CO)OCCl + hydrogen chloride (Cl)	chlorination of a saturated carbon	-1.215	-1.186
COC(=N)CO + chlorine (ClCl) = COC(=N)C(O)Cl + hydrogen chloride (Cl)	chlorination of a saturated carbon	-1.307	-1.283
COC(=N)CO = COC(=N)C=O + hydrogen ([H][H])	loss of hydrogen from the alcohol	0.880	0.509
COC(=N)CO + methane (C) = ethanol (CCO) + COC=N	exchange of groups with methane	0.323	0.239
CC(CO)CC#N + chlorine (ClCl) = N#CCC(CO)CCl + hydrogen chloride (Cl)	chlorination of a saturated carbon	-1.191	-1.169
CC(CO)CC#N = CC(C=O)CC#N + hydrogen ([H][H])	loss of hydrogen from the alcohol	0.803	0.421
CC(CO)CC#N + water (O) = CC(CO)CC(N)=O	addition of water to the C≡N bond	-0.768	-0.247
CC(CO)CC#N + chlorine (ClCl) = CC(CC#N)C(O)Cl + hydrogen chloride (Cl)	chlorination of a saturated carbon	-1.453	-1.417
CC(CO)CC#N + methane (C) = acetonitrile (CC#N) + CC(C)CO	exchange of groups with methane	0.150	0.095
CC(CO)CC#N + methane (C) = hydrogen cyanide (C#N) + CCC(C)CO	exchange of groups with methane	0.531	0.507
CC(CO)CC#N = C=C(C)CC#N + water (O)	loss of water	0.367	-0.115
O=C(O)CCCS + methylamine (CN) = CNC(=O)CCCS + water (O)	condensation of the acid with methylamine	-0.292	-0.269
O=C(O)CCCS = CCCS + carbon dioxide (O=C=O)	loss of carbon dioxide	-0.260	-0.728
O=C(O)CCCS + methane (C) = acetic acid (CC(=O)O) + CCCS	exchange of groups with methane	0.134	0.013
O=C(O)CCCS + chlorine (ClCl) = O=C(O)CCC(S)Cl + hydrogen chloride (Cl)	chlorination of a saturated carbon	-1.217	-1.187
O=C(O)CCCS + methanol (CO) = COC(=O)CCCS + water (O)	esterification with methanol	-0.211	-0.155
O=C(O)CCCS + methane (C) = propionic acid (CCC(=O)O) + CCS	exchange of groups with methane	0.135	0.027
O=C(O)CCCS + chlorine (ClCl) = O=C(O)C(Cl)CCS + hydrogen chloride (Cl)	chlorination of a saturated carbon	-1.099	-1.073
CCCCC(=O)OC + methane (C) = pentane (CCCCC) + methyl formate (COC=O)	exchange of groups with methane	0.431	0.358
CCCCC(=O)OC + chlorine (ClCl) = COC(=O)CCCCCl + hydrogen chloride (Cl)	chlorination of a saturated carbon	-1.265	-1.231
CCCCC(=O)OC + chlorine (ClCl) = COC(=O)CCC(C)Cl + hydrogen chloride (Cl)	chlorination of a saturated carbon	-1.424	-1.379
CCCCC(=O)OC + water (O) = CCCCC(=O)O + methanol (CO)	hydrolysis of the C(=O)-O bond	0.208	0.153
CC(=N)CCl + chlorine (ClCl) = CC(=N)C(Cl)Cl + hydrogen chloride (Cl)	chlorination of a saturated carbon	-1.115	-1.097
CC(=N)CCl + hydrogen ([H][H]) = CC(N)CCl	hydrogenation of the C=N bond	-0.967	-0.572
CC(=N)CCl + methane (C) = CC(C)=N + chloromethane (CCl)	exchange of groups with methane	0.128	0.069
CC(=N)CCl + methane (C) = ethane (CC) + N=CCCl	exchange of groups with methane	0.378	0.357
CC(=N)CCl + chlorine (ClCl) = N=C(CCl)CCl + hydrogen chloride (Cl)	chlorination of a saturated carbon	-1.112	-1.091
CC(=N)CCl + water (O) = CC(=N)CO + hydrogen chloride (Cl)	exchange of chlorine for hydroxyl	0.113	0.139
O=CC1CCCSC1 + methylamine (CN) = CN=CC1CCCSC1 + water (O)	imine formation with methylamine	-0.232	-0.172
O=CC1CCCSC1 + chlorine (ClCl) = O=CC1CSCC(Cl)C1 + hydrogen chloride (Cl)	chlorination of a saturated carbon	-1.366	-1.333
O=CC1CCCSC1 + hydrogen ([H][H]) = OCC1CCCSC1	hydrogenation of the C=O bond	-0.749	-0.367
O=CC1CCCSC1 + chlorine (ClCl) = O=CC1CCC(Cl)SC1 + hydrogen chloride (Cl)	chlorination of a saturated carbon	-1.297	-1.256
O=CC1CCCSC1 + hydroxylamine (NO) = ON=CC1CCCSC1 + water (O)	oxime formation	-0.558	-0.494
O=CC1CCCSC1 + hydrogen cyanide (C#N) = N#CC(O)C1CCCSC1	addition of hydrogen cyanide to the carbonyl group	-0.588	-0.070
O=CC1CCCSC1 + hydrogen peroxide (OO) = O=CC1CCCS(=O)C1 + water (O)	oxidation of the sulfur atom with hydrogen peroxide	-2.297	-2.233
O=CC1CCCSC1 + methanol (CO) = COC(O)C1CCCSC1	addition of methanol to the carbonyl group	-0.527	0.029